**Enthalpies of homolysis (computed, gas phase, 298.15 K, ±0.02 eV)**

CN(C)C1CCN(N)C1

bond	radicals formed	enthalpy of homolysis (eV)
C-N	methyl radical, [CH3] + C[N]C1CCN(N)C1	3.390
C-N	C[N]C + NN1C[CH]CC1	3.373
N-N	CN(C)C1CC[N]C1 + amino radical, [NH2]	2.632
C-H	[CH2]N(C)C1CCN(N)C1 + hydrogen atom, [H]	4.036
C-H	CN(C)[C]1CCN(N)C1 + hydrogen atom, [H]	3.966
C-H	CN(C)C1[CH]CN(N)C1 + hydrogen atom, [H]	4.297
C-H	CN(C)C1C[CH]N(N)C1 + hydrogen atom, [H]	4.015
N-H	CN(C)C1CCN([NH])C1 + hydrogen atom, [H]	3.483
C-H	CN(C)C1[CH]N(N)CC1 + hydrogen atom, [H]	4.014

CBC1CC1

bond	radicals formed	enthalpy of homolysis (eV)
C-B	methyl radical, [CH3] + [BH]C1CC1	4.524
C-B	[BH]C + [CH]1CC1	5.008
C-H	[CH2]BC1CC1 + hydrogen atom, [H]	4.141
B-H	C[B]C1CC1 + hydrogen atom, [H]	4.519
C-H	CB[C]1CC1 + hydrogen atom, [H]	4.345
C-H	CBC1[CH]C1 + hydrogen atom, [H]	4.712

C=COC(=O)CC(N)=O

bond	radicals formed	enthalpy of homolysis (eV)
C-O	vinyl radical, [CH]=C + NC(=O)CC([O])=O	4.442
C-O	C=C[O] + NC(=O)C[C]=O	3.337
C-C	C=CO[C]=O + [CH2]C(N)=O	3.923
C-C	[CH2]C(=O)OC=C + N[C]=O	3.614
C-N	C=COC(=O)C[C]=O + amino radical, [NH2]	4.415
C-H	[CH]=COC(=O)CC(N)=O + hydrogen atom, [H]	4.958
C-H	C=[C]OC(=O)CC(N)=O + hydrogen atom, [H]	4.912
C-H	C=COC(=O)[CH]C(N)=O + hydrogen atom, [H]	4.017
N-H	C=COC(=O)CC([NH])=O + hydrogen atom, [H]	4.965

CSCCCCC(C)=O

bond	radicals formed	enthalpy of homolysis (eV)
C-S	methyl radical, [CH3] + CC(=O)CCCC[S]	3.190
C-S	C[S] + [CH2]CCCC(C)=O	3.183
C-C	[CH2]SC + [CH2]CCC(C)=O	3.570
C-C	[CH2]CSC + [CH2]CC(C)=O	3.858
C-C	[CH2]CCSC + [CH2]C(C)=O	3.673
C-C	[CH2]CCCSC + acetyl radical, C[C]=O	3.668
C-C	CSCCCC[C]=O + methyl radical, [CH3]	3.675
C-H	[CH2]SCCCCC(C)=O + hydrogen atom, [H]	4.106
C-H	CS[CH]CCCC(C)=O + hydrogen atom, [H]	3.989
C-H	CSC[CH]CCC(C)=O + hydrogen atom, [H]	4.220
C-H	CSCC[CH]CC(C)=O + hydrogen atom, [H]	4.309
C-H	CSCCC[CH]C(C)=O + hydrogen atom, [H]	3.943
C-H	[CH2]C(=O)CCCCSC + hydrogen atom, [H]	4.178

C=CC=CC=CCF

bond	radicals formed	enthalpy of homolysis (eV)
C-C	vinyl radical, [CH]=C + [CH]=CC=CCF	5.101
C-C	[CH]=CC=C + [CH]=CCF	5.146
C-C	[CH]=CC=CC=C + [CH2]F	4.471
C-F	[CH2]C=CC=CC=C + fluorine atom, [F]	3.862
C-H	[CH]=CC=CC=CCF + hydrogen atom, [H]	4.852
C-H	C=[C]C=CC=CCF + hydrogen atom, [H]	4.170
C-H	C=C[C]=CC=CCF + hydrogen atom, [H]	4.498
C-H	C=CC=[C]C=CCF + hydrogen atom, [H]	4.497
C-H	C=CC=C[C]=CCF + hydrogen atom, [H]	4.214
C-H	C=CC=CC=[C]CF + hydrogen atom, [H]	4.812
C-H	C=CC=CC=C[CH]F + hydrogen atom, [H]	3.340

CC(=O)OC(C)C

bond	radicals formed	enthalpy of homolysis (eV)
C-C	methyl radical, [CH3] + CC(C)O[C]=O	4.057
C-O	acetyl radical, C[C]=O + CC(C)[O]	4.389
C-O	CC([O])=O + isopropyl radical, C[CH]C	3.916
C-C	C[CH]OC(C)=O + methyl radical, [CH3]	3.886
C-H	[CH2]C(=O)OC(C)C + hydrogen atom, [H]	4.271
C-H	C[C](C)OC(C)=O + hydrogen atom, [H]	4.305
C-H	[CH2]C(C)OC(C)=O + hydrogen atom, [H]	4.461

CC(CS)CCl

bond	radicals formed	enthalpy of homolysis (eV)
C-C	methyl radical, [CH3] + SC[CH]CCl	3.807
C-C	C[CH]CCl + [CH2]S	3.543
C-S	[CH2]C(C)CCl + sulfanyl radical, [SH]	3.283
C-C	C[CH]CS + [CH2]Cl	3.777
C-Cl	[CH2]C(C)CS + chlorine atom, [Cl]	3.737
C-H	[CH2]C(CS)CCl + hydrogen atom, [H]	4.427
C-H	C[C](CS)CCl + hydrogen atom, [H]	4.114
C-H	CC([CH]S)CCl + hydrogen atom, [H]	4.136
S-H	CC(C[S])CCl + hydrogen atom, [H]	3.775
C-H	CC([CH]Cl)CS + hydrogen atom, [H]	4.256